Calculated tautomeric equilibria (gas phase, 298.15 K, ±1.8 kJ/mol)

{"tautomer_a": "COCCC(=S)OCCCl", "tautomer_b": "COCC=C(S)OCCCl", "delta_h_a_to_b_kj_per_mol": 62.3, "delta_g_a_to_b_kj_per_mol": 56.0, "b_at_equilibrium": "<1"}
{"tautomer_a": "COCCOC(=S)CCCl", "tautomer_b": "COCCOC(S)=CCCl", "delta_h_a_to_b_kj_per_mol": 58.3, "delta_g_a_to_b_kj_per_mol": 55.1, "b_at_equilibrium": "<1"}
{"tautomer_a": "COCCOC(=S)CCl", "tautomer_b": "COCCOC(S)=CCl", "delta_h_a_to_b_kj_per_mol": 55.0, "delta_g_a_to_b_kj_per_mol": 55.8, "b_at_equilibrium": "<1"}
{"tautomer_a": "COCCOC(=S)C[SiH3]", "tautomer_b": "COCCOC(S)=C[SiH3]", "delta_h_a_to_b_kj_per_mol": 54.9, "delta_g_a_to_b_kj_per_mol": 52.7, "b_at_equilibrium": "<1"}